Calculated electron affinities of radicals (gas phase, 298.15 K, ±0.02 eV)

radical: anion; electron affinity (eV)
N#C[CH]c1cnco1: N#C[CH-]c1cnco1; 2.083
[NH]C(=O)c1cnco1: [NH-]C(=O)c1cnco1; 3.287
[NH]c1cnco1: [NH-]c1cnco1; 1.564
[O]B(O)c1cnco1: [O-]B(O)c1cnco1; 3.587
[O]CCc1cnco1: [O-]CCc1cnco1; 2.244